## Bond strengths (calculated, isolated molecules, 298.15 K, ±0.5 kcal/mol)

### NCC1CCC1C(N)=O

{"bond": "C-C", "radicals_formed": "[CH2]N + NC(=O)C1[CH]CC1", "bond_dissociation_enthalpy_kcal_per_mol": 87.7}
{"bond": "C-N", "radicals_formed": "amino radical ([NH2]) + [CH2]C1CCC1C(N)=O", "bond_dissociation_enthalpy_kcal_per_mol": 88.0}
{"bond": "C-C", "radicals_formed": "NCC1[CH]CC1 + N[C]=O", "bond_dissociation_enthalpy_kcal_per_mol": 92.3}
{"bond": "C-H", "radicals_formed": "N[CH]C1CCC1C(N)=O + hydrogen atom ([H])", "bond_dissociation_enthalpy_kcal_per_mol": 92.6}
{"bond": "C-H", "radicals_formed": "NCC1CC[C]1C(N)=O + hydrogen atom ([H])", "bond_dissociation_enthalpy_kcal_per_mol": 94.1}
{"bond": "C-H", "radicals_formed": "NC[C]1CCC1C(N)=O + hydrogen atom ([H])", "bond_dissociation_enthalpy_kcal_per_mol": 98.6}
{"bond": "N-H", "radicals_formed": "[NH]CC1CCC1C(N)=O + hydrogen atom ([H])", "bond_dissociation_enthalpy_kcal_per_mol": 99.8}
{"bond": "C-H", "radicals_formed": "NCC1[CH]CC1C(N)=O + hydrogen atom ([H])", "bond_dissociation_enthalpy_kcal_per_mol": 100.6}
{"bond": "C-H", "radicals_formed": "NCC1C[CH]C1C(N)=O + hydrogen atom ([H])", "bond_dissociation_enthalpy_kcal_per_mol": 101.6}
{"bond": "C-N", "radicals_formed": "NCC1CCC1[C]=O + amino radical ([NH2])", "bond_dissociation_enthalpy_kcal_per_mol": 101.7}
{"bond": "N-H", "radicals_formed": "[NH]C(=O)C1CCC1CN + hydrogen atom ([H])", "bond_dissociation_enthalpy_kcal_per_mol": 113.5}

### CP(C)C(=N)CC#N

{"bond": "C-P", "radicals_formed": "C[P]C + N#CC[C]=N", "bond_dissociation_enthalpy_kcal_per_mol": 71.0}
{"bond": "C-P", "radicals_formed": "methyl radical ([CH3]) + C[P]C(=N)CC#N", "bond_dissociation_enthalpy_kcal_per_mol": 72.0}
{"bond": "C-C", "radicals_formed": "CP(C)[C]=N + [CH2]C#N", "bond_dissociation_enthalpy_kcal_per_mol": 74.6}
{"bond": "C-H", "radicals_formed": "CP(C)C(=N)[CH]C#N + hydrogen atom ([H])", "bond_dissociation_enthalpy_kcal_per_mol": 85.9}
{"bond": "N-H", "radicals_formed": "CP(C)C(=[N])CC#N + hydrogen atom ([H])", "bond_dissociation_enthalpy_kcal_per_mol": 87.2}
{"bond": "C-H", "radicals_formed": "[CH2]P(C)C(=N)CC#N + hydrogen atom ([H])", "bond_dissociation_enthalpy_kcal_per_mol": 97.5}
{"bond": "C-C", "radicals_formed": "[CH2]C(=N)P(C)C + [C]#N", "bond_dissociation_enthalpy_kcal_per_mol": 110.2}